## Computed geometry (isolated molecules, Å, at the energy minimum)

29
C9H18OS
S -0.392 -3.052 0.944
H 1.947 1.426 -0.986
H -1.741 2.209 -0.854
C 0.990 1.941 -1.061
H 1.199 3.006 -1.171
H -1.813 2.386 0.901
O -0.119 -1.507 -1.257
H -0.954 3.580 -0.076
H 0.108 -4.846 -0.588
H -1.101 0.220 -1.667
H 1.129 -0.886 1.693
C 0.118 1.715 0.173
C -0.243 0.230 0.377
C -1.175 2.517 0.026
H -1.928 -0.837 -0.511
C 0.957 -0.701 0.634
H -0.907 0.187 1.244
H 1.871 -0.289 0.207
C -0.790 -4.321 -0.270
H 1.446 -2.528 -0.506
H -1.282 -3.872 -1.129
H 1.818 1.704 1.535
C 0.593 -1.963 -0.133
H -1.466 -5.026 0.207
H 0.270 2.047 2.312
C 0.862 2.214 1.412
H 1.062 3.283 1.332
H 0.499 1.604 -1.974
C -0.958 -0.438 -0.814

Structure: CS[C@@H]1C[C@@H](C(C)(C)C)CO1

20
C6H9F3OS
H 1.029 1.646 0.958
H -0.903 -0.210 -1.641
C -0.060 -0.664 -1.120
O -0.472 -1.140 0.157
F 3.327 0.851 -1.025
C 0.983 0.598 0.673
C 1.027 0.394 -0.850
F 2.406 -0.227 -2.650
C 2.384 -0.052 -1.321
H 0.299 -1.520 -1.686
H -3.044 -0.791 0.619
S -1.672 1.150 0.946
H -3.965 0.622 1.171
C -3.051 0.050 1.307
H -0.332 -0.503 2.062
F 2.760 -1.212 -0.768
H 1.806 0.070 1.152
C -0.330 -0.072 1.063
H 0.806 1.316 -1.382
H -2.999 -0.306 2.333

Structure: CS[C@@H]1C[C@@H](C(F)(F)F)CO1

20
C6H9F3OS
C -0.082 -0.935 0.647
C -0.946 0.474 -0.910
S 0.235 0.101 2.099
H 0.193 -0.638 -2.361
C 1.058 -0.738 -0.369
H 1.878 -0.168 0.064
H -1.750 0.571 -1.632
H -0.203 -1.964 0.976
F 1.540 2.043 -1.100
O -1.277 -0.584 -0.024
H -1.204 0.242 3.969
C 1.205 1.165 -2.051
H -1.194 -1.408 3.321
H -0.824 1.411 -0.360
H 1.451 -1.693 -0.705
F 0.535 1.843 -2.994
H -2.123 -0.128 2.497
C -1.220 -0.352 3.059
C 0.382 0.026 -1.520
F 2.344 0.733 -2.607

Structure: CS[C@@H]1C[C@H](C(F)(F)F)CO1

20
C6H12OS
H 0.428 -0.165 1.737
C -2.182 0.064 1.699
H 1.624 1.284 -0.548
C 0.226 0.666 1.059
C -1.216 -0.073 -0.660
H -1.163 -1.154 -0.487
H -2.045 0.147 -1.327
H 3.281 -0.187 -1.986
C 2.637 -1.050 -1.830
H -1.908 -0.975 1.888
H -1.562 1.704 0.456
C -1.258 0.676 0.663
H -3.219 0.084 1.364
O -0.024 0.386 -1.286
H 3.224 -1.958 -1.942
S 1.956 -1.051 -0.164
H 1.829 -1.049 -2.557
C 0.965 0.462 -0.275
H 0.533 1.585 1.554
H -2.126 0.604 2.643

Structure: CS[C@@H]1C[C@H](C)CO1

22
C6H13NOS
C -2.556 2.669 0.137
S -1.321 2.006 1.266
H 3.228 -1.885 -0.750
H -2.184 2.628 -0.883
N 2.346 -1.981 -1.237
O -0.772 0.385 -0.816
C 1.093 -0.504 0.265
H -2.734 3.703 0.420
H 2.041 -0.194 0.708
H -2.138 -0.132 0.570
H 0.319 -2.175 -0.818
H -0.407 -1.411 1.567
C -1.162 0.348 0.537
C 0.653 0.472 -0.822
H -3.488 2.111 0.215
H 2.366 -2.878 -1.700
H 1.002 0.191 -1.810
H 0.236 0.102 2.195
C -0.058 -0.418 1.285
H 1.338 -2.615 0.550
C 1.238 -1.915 -0.288
H 0.961 1.494 -0.589

Structure: CS[C@@H]1C[C@@H](CN)CO1

22
C6H13NOS
H 2.353 -1.603 0.365
H 1.866 0.853 0.382
H -2.352 1.812 -1.569
O -1.365 0.710 0.667
H 1.236 -1.264 -0.957
H 1.138 1.076 1.972
H -1.675 -1.253 1.103
C -0.229 1.479 0.361
H 0.521 -1.143 1.986
N 0.744 -3.000 0.076
H -0.390 2.467 0.787
C -1.524 2.459 -1.842
H -1.615 3.415 -1.330
C 1.300 -1.648 0.063
C 0.477 -0.749 0.969
C -0.986 -0.659 0.511
H 1.211 -3.585 -0.602
H 0.892 -3.428 0.981
S 0.042 1.672 -1.430
C 0.953 0.717 0.961
H -1.070 -0.954 -0.537
H -1.530 2.627 -2.916

Structure: CS[C@@H]1C[C@H](CN)CO1